# Calculated bonds broken and formed (gas phase, 298.15 K, bond dissociation enthalpies in kJ/mol, machine-learned potential, ±2 kJ/mol)

O=[N+]([O-])CCCO + chlorine, ClCl -> O=[N+]([O-])CC(Cl)CO + hydrogen chloride, Cl: ΔH -120 kJ/mol
  broken: C-H in O=[N+]([O-])CCCO 418, Cl-Cl in chlorine, ClCl 242
  formed: C-Cl in O=[N+]([O-])CC(Cl)CO 349, H-Cl in hydrogen chloride, Cl 431

COC(=O)C(Cl)Cl + hydrogen chloride, Cl -> chloroform, ClC(Cl)Cl + methyl formate, COC=O: ΔH 53 kJ/mol
  broken: C-C in COC(=O)C(Cl)Cl 348, Cl-H in hydrogen chloride, Cl 431
  formed: C-Cl in chloroform, ClC(Cl)Cl 310, C-H in methyl formate, COC=O 416